**Bond dissociation enthalpies, calculated (gas phase, 298.15 K, some bonds left out, from a machine-learned potential, ±0.03 eV)**

**CP(CC(F)(F)F)c1cc(Br)nnn1**

bond: radicals formed | bond dissociation enthalpy (eV)
- C-F: CP(C[C](F)F)c1cc(Br)nnn1 + fluorine atom, [F] | 5.426
- C-H: CP(CC(F)(F)F)c1[c]c(Br)nnn1 + hydrogen atom, [H] | 4.840
- C-H: CP([CH]C(F)(F)F)c1cc(Br)nnn1 + hydrogen atom, [H] | 4.303
- C-H: [CH2]P(CC(F)(F)F)c1cc(Br)nnn1 + hydrogen atom, [H] | 4.284
- C-C: [CH2]P(C)c1cc(Br)nnn1 + F[C](F)F | 4.120
- C-P: C[P]CC(F)(F)F + Brc1c[c]nnn1 | 3.579
- C-Br: CP(CC(F)(F)F)c1c[c]nnn1 + bromine atom, [Br] | 3.295
- C-P: methyl radical, [CH3] + FC(F)(F)C[P]c1cc(Br)nnn1 | 3.159
- C-P: C[P]c1cc(Br)nnn1 + [CH2]C(F)(F)F | 3.115

**CP(CC(F)F)C1(O)CCSS1**

- C-F: CP(C[CH]F)C1(O)CCSS1 + fluorine atom, [F] | 5.215
- C-H: CP(C[C](F)F)C1(O)CCSS1 + hydrogen atom, [H] | 4.399
- C-H: [CH2]P(CC(F)F)C1(O)CCSS1 + hydrogen atom, [H] | 4.271
- C-H: CP(CC(F)F)C1(O)[CH]CSS1 + hydrogen atom, [H] | 4.250
- C-H: CP([CH]C(F)F)C1(O)CCSS1 + hydrogen atom, [H] | 4.186
- C-H: CP(CC(F)F)C1(O)C[CH]SS1 + hydrogen atom, [H] | 4.019
- C-C: [CH2]P(C)C1(O)CCSS1 + F[CH]F | 3.909
- C-O: CP(CC(F)F)[C]1CCSS1 + hydroxyl radical, [OH] | 3.630
- C-P: methyl radical, [CH3] + OC1([P]CC(F)F)CCSS1 | 3.263
- C-P: C[P]C1(O)CCSS1 + [CH2]C(F)F | 3.254
- C-P: C[P]CC(F)F + O[C]1CCSS1 | 2.828

**CP(CC(N)=O)c1snnc1OCC(C)(C)C**

- N-H: CP(CC([NH])=O)c1snnc1OCC(C)(C)C + hydrogen atom, [H] | 4.898
- C-O: CP(CC(N)=O)c1[c]nns1 + CC(C)(C)C[O] | 4.696
- C-H: [CH2]C(C)(C)COc1nnsc1P(C)CC(N)=O + hydrogen atom, [H] | 4.456
- C-N: CP(C[C]=O)c1snnc1OCC(C)(C)C + amino radical, [NH2] | 4.386
- C-H: [CH2]P(CC(N)=O)c1snnc1OCC(C)(C)C + hydrogen atom, [H] | 4.321
- C-P: C[P]CC(N)=O + CC(C)(C)COc1[c]snn1 | 4.286
- C-H: CP(CC(N)=O)c1snnc1O[CH]C(C)(C)C + hydrogen atom, [H] | 4.266
- C-H: CP([CH]C(N)=O)c1snnc1OCC(C)(C)C + hydrogen atom, [H] | 4.109
- C-C: [CH2]Oc1nnsc1P(C)CC(N)=O + tert-butyl radical, C[C](C)C | 3.846
- C-C: C[C](C)COc1nnsc1P(C)CC(N)=O + methyl radical, [CH3] | 3.835
- C-C: [CH2]P(C)c1snnc1OCC(C)(C)C + N[C]=O | 3.762
- C-P: methyl radical, [CH3] + CC(C)(C)COc1nnsc1[P]CC(N)=O | 3.179
- C-P: C[P]c1snnc1OCC(C)(C)C + [CH2]C(N)=O | 2.964
- C-O: CP(CC(N)=O)c1snnc1[O] + [CH2]C(C)(C)C | 2.765

**CP(CC=NO)c1ncsn1**

- C-H: CP(CC=NO)c1n[c]sn1 + hydrogen atom, [H] | 4.880
- C-H: CP(C[C]=NO)c1ncsn1 + hydrogen atom, [H] | 4.560
- C-H: [CH2]P(CC=NO)c1ncsn1 + hydrogen atom, [H] | 4.317
- C-C: [CH2]P(C)c1ncsn1 + [CH]=NO | 4.112
- C-P: C[P]CC=NO + [c]1ncsn1 | 3.878
- C-H: CP([CH]C=NO)c1ncsn1 + hydrogen atom, [H] | 3.743
- O-H: CP(CC=N[O])c1ncsn1 + hydrogen atom, [H] | 3.658
- C-P: methyl radical, [CH3] + ON=CC[P]c1ncsn1 | 3.216
- N-O: CP(CC=[N])c1ncsn1 + hydroxyl radical, [OH] | 2.696
- C-P: C[P]c1ncsn1 + [CH2]C=NO | 2.536

**CP(CCCC1CCCN1C#N)C(NO)OC(=O)c1ncsn1**

- C-H: CP(CCCC1CCCN1C#N)C(NO)OC(=O)c1n[c]sn1 + hydrogen atom, [H] | 4.963
- C-N: CP(CCCC1CCC[N]1)C(NO)OC(=O)c1ncsn1 + [C]#N | 4.856
- C-C: CP(CCCC1CCCN1C#N)C(NO)O[C]=O + [c]1ncsn1 | 4.507
- C-H: CP(CC[CH]C1CCCN1C#N)C(NO)OC(=O)c1ncsn1 + hydrogen atom, [H] | 4.438
- C-H: CP(CCCC1C[CH]CN1C#N)C(NO)OC(=O)c1ncsn1 + hydrogen atom, [H] | 4.385
- C-H: [CH2]P(CCCC1CCCN1C#N)C(NO)OC(=O)c1ncsn1 + hydrogen atom, [H] | 4.342
- C-H: CP(CCCC1[CH]CCN1C#N)C(NO)OC(=O)c1ncsn1 + hydrogen atom, [H] | 4.230
- C-H: CP(C[CH]CC1CCCN1C#N)C(NO)OC(=O)c1ncsn1 + hydrogen atom, [H] | 4.177
- C-H: CP([CH]CCC1CCCN1C#N)C(NO)OC(=O)c1ncsn1 + hydrogen atom, [H] | 4.126
- C-H: CP(CCCC1CC[CH]N1C#N)C(NO)OC(=O)c1ncsn1 + hydrogen atom, [H] | 4.120
- C-H: CP(CCCC1CCCN1C#N)[C](NO)OC(=O)c1ncsn1 + hydrogen atom, [H] | 4.085
- C-O: CP(CCCC1CCCN1C#N)C([O])NO + O=[C]c1ncsn1 | 4.048
- C-H: CP(CCC[C]1CCCN1C#N)C(NO)OC(=O)c1ncsn1 + hydrogen atom, [H] | 4.004
- C-C: [CH2]CP(C)C(NO)OC(=O)c1ncsn1 + [CH2]C1CCCN1C#N | 3.960
- N-H: CP(CCCC1CCCN1C#N)C([N]O)OC(=O)c1ncsn1 + hydrogen atom, [H] | 3.822
- C-C: [CH2]P(C)C(NO)OC(=O)c1ncsn1 + [CH2]CC1CCCN1C#N | 3.787
- C-C: [CH2]CCP(C)C(NO)OC(=O)c1ncsn1 + N#CN1[CH]CCC1 | 3.780
- C-O: CP([CH]NO)CCCC1CCCN1C#N + [O]C(=O)c1ncsn1 | 3.705
- O-H: CP(CCCC1CCCN1C#N)C(N[O])OC(=O)c1ncsn1 + hydrogen atom, [H] | 3.495
- C-P: methyl radical, [CH3] + N#CN1CCCC1CCC[P]C(NO)OC(=O)c1ncsn1 | 3.335
- C-P: C[P]C(NO)OC(=O)c1ncsn1 + [CH2]CCC1CCCN1C#N | 3.325
- C-P: C[P]CCCC1CCCN1C#N + O=C(O[CH]NO)c1ncsn1 | 3.124
- C-N: CP([CH]OC(=O)c1ncsn1)CCCC1CCCN1C#N + [NH]O | 3.086
- N-O: CP(CCCC1CCCN1C#N)C([NH])OC(=O)c1ncsn1 + hydroxyl radical, [OH] | 2.628

**CP(CCCO)C1Cc2cnncc21**

- C-H: CP(CCCO)C1Cc2[c]nncc21 + hydrogen atom, [H] | 4.685
- C-H: CP(CCCO)C1Cc2cnn[c]c21 + hydrogen atom, [H] | 4.675
- C-H: CP(C[CH]CO)C1Cc2cnncc21 + hydrogen atom, [H] | 4.244
- C-H: [CH2]P(CCCO)C1Cc2cnncc21 + hydrogen atom, [H] | 4.231
- C-H: CP(CC[CH]O)C1Cc2cnncc21 + hydrogen atom, [H] | 4.144
- C-O: [CH2]CCP(C)C1Cc2cnncc21 + hydroxyl radical, [OH] | 4.137
- C-H: CP([CH]CCO)C1Cc2cnncc21 + hydrogen atom, [H] | 4.103
- C-H: CP(CCCO)C1[CH]c2cnncc21 + hydrogen atom, [H] | 4.057
- C-H: CP(CCCO)[C]1Cc2cnncc21 + hydrogen atom, [H] | 3.906
- C-C: [CH2]CP(C)C1Cc2cnncc21 + [CH2]O | 3.733
- C-C: [CH2]P(C)C1Cc2cnncc21 + [CH2]CO | 3.713
- C-P: methyl radical, [CH3] + OCCC[P]C1Cc2cnncc21 | 3.249
- C-P: C[P]C1Cc2cnncc21 + [CH2]CCO | 3.243
- C-P: C[P]CCCO + [CH]1Cc2cnncc21 | 2.994

**CP(CCCO)c1nccc(NN)n1**

- C-H: CP(CCCO)c1nc[c]c(NN)n1 + hydrogen atom, [H] | 4.997
- O-H: CP(CCC[O])c1nccc(NN)n1 + hydrogen atom, [H] | 4.698
- C-H: CP(CCCO)c1n[c]cc(NN)n1 + hydrogen atom, [H] | 4.644
- C-H: [CH2]P(CCCO)c1nccc(NN)n1 + hydrogen atom, [H] | 4.240
- C-O: [CH2]CCP(C)c1nccc(NN)n1 + hydroxyl radical, [OH] | 4.215
- C-H: CP(C[CH]CO)c1nccc(NN)n1 + hydrogen atom, [H] | 4.196
- C-H: CP(CC[CH]O)c1nccc(NN)n1 + hydrogen atom, [H] | 4.083
- C-H: CP([CH]CCO)c1nccc(NN)n1 + hydrogen atom, [H] | 4.071
- C-N: CP(CCCO)c1n[c]ccn1 + [NH]N | 3.815
- C-C: [CH2]P(C)c1nccc(NN)n1 + [CH2]CO | 3.798
- C-C: [CH2]CP(C)c1nccc(NN)n1 + [CH2]O | 3.784
- C-P: C[P]CCCO + NNc1ccn[c]n1 | 3.691
- N-H: CP(CCCO)c1nccc(N[NH])n1 + hydrogen atom, [H] | 3.537
- N-H: CP(CCCO)c1nccc([N]N)n1 + hydrogen atom, [H] | 3.350
- C-P: C[P]c1nccc(NN)n1 + [CH2]CCO | 3.213
- C-P: methyl radical, [CH3] + NNc1ccnc([P]CCCO)n1 | 3.083
- N-N: CP(CCCO)c1nccc([NH])n1 + amino radical, [NH2] | 2.761